Geometry (computed, gas phase, Å, at the energy minimum):

34
C9H11ClF3N3O6S
C -1.2887 -0.3944 -0.8937
O -2.0327 2.1270 0.7076
H -1.0208 0.3178 -2.9258
C 0.2301 1.4060 -1.4918
H 2.3288 1.4132 2.6049
C -2.9582 -2.2772 0.3113
H 2.3287 1.4897 -1.9541
H -2.6332 -1.9269 1.2864
C 1.3943 1.4785 0.7115
N 0.3553 1.0289 -0.0799
C -1.0736 0.7112 -1.9159
F 2.4102 -2.3503 2.1535
F 2.8918 -0.8635 0.6690
C -0.7033 0.2040 0.3920
F 3.6106 -0.6399 2.6769
C 1.4391 0.9778 -2.3049
H 0.5587 1.3236 2.7052
O 0.1128 -2.2156 -0.3279
H -1.9034 1.4098 -1.8358
H 1.5832 -0.0993 -2.2192
H -3.9883 -2.6196 0.3778
S -2.9986 -0.9236 -0.8810
H -0.3903 -0.5415 1.1096
Cl 0.0264 3.1807 -1.6841
C 1.4362 0.9860 2.1569
H -2.3338 -3.0932 -0.0423
O -2.3260 0.4421 2.0510
O 2.2304 2.2499 0.3077
O 1.4282 -0.4389 2.2935
C 2.5758 -1.0616 1.9515
O -0.3551 -1.9236 -2.4228
N -0.4145 -1.6135 -1.2499
N -1.7891 1.0080 1.1119
H 1.2688 1.2285 -3.3492

Structure: CS[C@@]1([N+](=O)[O-])C[C@@](C)(Cl)N(C(=O)COC(F)(F)F)[C@H]1[N+](=O)[O-]

34
C9H11ClF3N3O6S
F 0.5337 2.1369 3.6105
N 0.6755 0.4046 -0.7783
H -0.5311 0.2509 -3.9560
O -0.4056 -3.9413 -0.6115
H -3.4350 -0.7944 1.5829
O -0.2119 1.8868 1.5298
C 0.5559 -0.6189 0.2084
C -2.3807 -1.0416 1.4776
H 1.2543 3.2313 0.9163
O 2.6034 -0.6522 1.3257
S -2.1136 -1.1067 -0.3029
F -1.5791 2.0817 3.1833
F -0.4034 3.8038 2.6407
H -1.3731 0.8113 -2.4972
H 1.8520 1.6422 1.4885
O 1.3228 2.4894 -1.3956
N -0.2524 -2.9912 0.1252
C -0.4048 0.7407 -2.9930
C 0.5213 -0.1079 -2.1424
H 0.7602 -2.2772 -2.1425
O -0.0561 -3.0318 1.3335
C 1.0357 1.7128 -0.5159
C -0.0116 -1.5432 -1.9387
H -0.8647 -1.7372 -2.5841
C -0.4041 2.4754 2.7255
H -1.7924 -0.2581 1.9457
H 0.0047 1.7319 -3.1458
Cl 2.1302 -0.1878 -2.9567
N 1.9427 -1.2273 0.4773
C 1.0702 2.1615 0.9357
H -2.1870 -2.0052 1.9389
O 2.3020 -2.1757 -0.1931
H 0.2307 -0.2525 1.1716
C -0.3885 -1.6111 -0.4630

Structure: CS[C@@]1([N+](=O)[O-])C[C@](C)(Cl)N(C(=O)COC(F)(F)F)[C@@H]1[N+](=O)[O-]

28
C8H12F3NO3S
H -2.3556 -0.6997 -0.1655
C 1.5206 -0.8134 -0.8266
O 2.7289 1.5367 -0.4733
H 0.8778 -2.6822 0.0343
C -1.5965 1.9632 -1.3820
S 1.3753 -0.5531 1.8569
H -1.2126 -1.3924 0.9788
H 0.7833 0.1632 3.9943
H 1.1127 -2.7214 -1.7036
O 1.1581 2.4180 0.7301
N 1.6808 1.4837 0.1391
F -1.4985 2.4905 -2.5877
C -0.7658 -1.8573 -1.0806
O -0.6140 1.0603 -1.2443
H -0.9380 -1.4115 -2.0618
C -0.5285 0.3857 0.0351
H -0.6401 0.2458 2.9472
C -1.3033 -0.9227 -0.0026
H -1.3168 -2.7969 -1.0537
F -2.8150 1.4156 -1.2635
C 0.9661 0.1330 0.2339
H -0.8955 1.0612 0.8035
C 0.4249 0.4557 3.0098
H 2.5718 -1.0043 -0.6187
F -1.5344 2.9428 -0.4821
H 0.6212 1.5123 2.8537
H 1.4697 -0.2971 -1.7852
C 0.7233 -2.1158 -0.8855

Structure: CS[C@@]1([N+](=O)[O-])CCCC[C@@H]1OC(F)(F)F

21
C5H8N2O5S
N 0.1307 1.2631 1.2163
O -0.5938 2.2417 1.1918
C 1.7074 -0.2614 -0.8322
O 1.1283 1.1228 1.8966
N -1.2440 -0.2928 -1.9501
O -0.5994 -1.1263 -2.5652
C -0.8844 -1.4045 2.5011
H -1.0983 1.5771 -1.0445
H -0.0494 -2.0395 2.2254
C -0.4914 0.6822 -1.0896
O 0.8029 -0.7810 0.1687
H -1.6469 -1.9930 3.0049
H 1.9505 -1.0903 -1.4885
H 1.0318 0.7903 -2.6333
H 1.2872 1.8397 -1.2329
C -0.2715 0.0480 0.2889
H -0.5571 -0.6015 3.1561
S -1.6904 -0.7516 1.0234
O -2.4579 -0.1835 -1.9521
H 2.6009 0.1032 -0.3311
C 0.9449 0.8574 -1.5537

Structure: CS[C@@]1([N+](=O)[O-])OCC[C@H]1[N+](=O)[O-]

34
C11H17ClN2O2S
H -1.1538 0.9220 -0.6050
C -2.8631 -1.1990 0.1156
N 0.1274 -0.0301 -1.9787
H 2.3304 -1.9630 1.9363
O -0.5443 0.2231 1.6039
H 2.1211 -0.2806 -0.2134
C 1.4617 0.2908 0.4359
Cl 0.9181 1.3238 -4.0895
H -2.4628 -0.5606 -1.9081
S 0.2899 -2.1846 0.6438
O -2.8084 -0.1274 1.0483
C 2.5191 2.4956 0.6117
H -3.8926 -1.2403 -0.2325
N 3.3948 3.0600 1.1139
H -2.0755 0.3539 2.8520
H 1.7487 2.9399 -1.8277
H 1.2927 -3.3005 2.4532
C -1.9166 -1.0013 -1.0721
C 0.0876 -0.3752 0.4782
H 1.8566 0.2560 1.4487
H -0.3220 -0.4900 -2.7578
H 2.5282 1.3589 -1.8455
H 0.8750 -1.6408 2.9148
C 1.4334 1.7571 -0.0410
C -1.8019 -0.2666 2.0046
H -0.4036 1.9938 -2.2987
C 1.6200 1.8912 -1.5615
H 0.5004 2.2272 0.2800
H -1.7114 -1.3180 2.2938
H -2.6364 -2.1335 0.6309
H -1.5454 -1.9738 -1.4055
C 0.4632 1.3266 -2.3631
C -0.7351 -0.0729 -0.7977
C 1.3046 -2.2620 2.1323

Structure: CS[C@@]12C[C@@H](C#N)C[C@@H](Cl)N[C@H]1CCOCO2

45
C14H28N2S
H -3.1195 0.6223 0.9586
C 1.0761 0.9131 0.7491
C 1.2210 -1.1361 -2.3632
H -1.8027 1.1828 -1.4639
C -2.0889 0.5568 0.6044
H 3.3760 -0.0709 2.3019
H 2.7694 3.0663 1.6774
H -1.4169 -1.0567 -2.4369
H 0.3957 -3.0404 -0.6617
S 1.0942 0.6841 2.6022
N 2.2568 1.5763 0.2387
H -3.1982 -2.5809 -1.7201
H 1.4598 -2.1633 -2.1006
H -1.6515 -0.2981 1.1190
H 2.1605 -0.5870 -2.4332
H 0.3065 0.6023 -1.6946
H -1.3381 1.8780 2.1261
H -0.0485 2.0432 -0.6190
C 0.9061 -0.4536 0.0744
C -1.1712 -0.8637 -1.3756
H 0.4355 4.1367 0.3028
H 0.7619 -1.1409 -3.3528
H 0.2878 -1.0898 0.7055
N -1.4612 -2.0689 -0.5893
C 0.3169 -0.4310 -1.3477
C -2.8633 -2.4438 -0.6793
H 0.5302 3.5074 1.9453
C -2.0909 0.2851 -0.9127
H 2.2373 -1.4412 2.3678
C -1.3706 1.8371 1.0345
H -3.1056 0.0652 -1.2416
H -3.0113 -3.3824 -0.1490
C 0.0270 2.0021 0.4674
C 2.4735 -0.4601 2.7729
H 2.7304 3.6100 -0.0068
H 2.6635 -0.5548 3.8393
C 0.7506 3.2843 0.9021
H 3.1095 1.0842 0.4685
H -1.9541 2.7045 0.7101
C 2.2465 2.9637 0.7238
H -3.4974 -1.6965 -0.2101
H -0.6701 -3.4418 -2.0242
H -0.9928 -4.0812 -0.4020
H 1.8980 -0.9134 0.0408
C -0.6381 -3.2090 -0.9483

Structure: CS[C@@]12C[C@@H](C)[C@@H](N(C)C)CCC[C@H]1CCN2